**Bond lengths and angles (calculated, isolated molecules, atoms numbered as in the SMILES, hydrogens last)**

**CCCC(=O)[C@@H](O)[S@@](C)=O**

bond: length (Å)
C1-C2: 1.523
C2-C3: 1.521
C3-C4: 1.497
C4=O5: 1.216
C4-C6: 1.516
C6-O7: 1.386
C6-S8: 1.867
S8-C9: 1.796
S8=O10: 1.484

angle: value (degrees)
C1-C2-C3: 112.6
C2-C3-C4: 114.1
C3-C4-O5: 124.7
C3-C4-C6: 117.9
O5-C4-C6: 117.4
C4-C6-O7: 111.3
C4-C6-S8: 111.5
O7-C6-S8: 107.3
C6-S8-C9: 97.3
C6-S8-O10: 108.4
C9-S8-O10: 107.1

**CCCC(=O)[C@@H](O)c1ccc(Cl)cc1**

bond: length (Å)
C1-C2: 1.523
C2-C3: 1.524
C3-C4: 1.506
C4=O5: 1.213
C4-C6: 1.529
C6-O7: 1.398
C6-C8: 1.514
C8:C9: 1.391
C9:C10: 1.391
C10:C11: 1.387
C11-Cl12: 1.731
C11:C13: 1.390
C13:C14: 1.388
C14:C8: 1.394

angle: value (degrees)
C1-C2-C3: 112.0
C2-C3-C4: 112.8
C3-C4-O5: 122.7
C3-C4-C6: 118.6
O5-C4-C6: 118.7
C4-C6-O7: 109.5
C4-C6-C8: 108.3
O7-C6-C8: 112.0
C6-C8-C9: 121.2
C6-C8-C14: 119.5
C9-C8-C14: 119.2
C8-C9-C10: 120.8
C9-C10-C11: 118.9
C10-C11-Cl12: 119.5